Bond lengths and angles of CCO[C@H](CO)[C@H]1CC[C@@H](C(C)=O)[C@H](NO)NC1, computed (gas phase, atoms numbered as in the SMILES, hydrogens last)

bond: length (Å)
- C1-C2: 1.509
- C2-O3: 1.417
- O3-C4: 1.424
- C4-C5: 1.517
- C5-O6: 1.413
- C4-C7: 1.533
- C7-C8: 1.531
- C8-C9: 1.531
- C9-C10: 1.539
- C10-C11: 1.526
- C11-C12: 1.502
- C11=O13: 1.212
- C10-C14: 1.531
- C14-N15: 1.454
- N15-O16: 1.420
- C14-N17: 1.456
- N17-C18: 1.460
- C18-C7: 1.530

angle: value (degrees)
- C1-C2-O3: 108.0
- C2-O3-C4: 114.2
- O3-C4-C5: 104.9
- O3-C4-C7: 111.7
- C5-C4-C7: 114.7
- C4-C5-O6: 110.6
- C4-C7-C8: 112.4
- C4-C7-C18: 110.1
- C8-C7-C18: 114.2
- C7-C8-C9: 113.2
- C8-C9-C10: 115.9
- C9-C10-C11: 110.1
- C9-C10-C14: 113.9
- C11-C10-C14: 107.8